Computed enthalpies of isomers (isolated molecules, 298.15 K)

C3H4ClF (±0.15 kcal/mol):

isomer: ΔH relative to the lowest isomer listed (kcal/mol)
- F[C@H]1C[C@@H]1Cl: 0.0
- F[C@H]1C[C@H]1Cl: 2.1

C12H17N3O2 (±0.7 kcal/mol):

- O=C(N[C@H]1CCCCCN1)c1nc2c(o1)CC2: 66.2
- CC(=O)Nc1cc(NC(C)=O)cc(N(C)C)c1: 0.0
- CC(=O)Nc1cccc(C(=O)NCN(C)C)c1: 3.2

C2H6N2Si (±0.2 kcal/mol):

- [N-]=[N+]=CC[SiH3]: 20.9
- N=C=NC[SiH3]: 0.0

C8H9NO3 (±0.2 kcal/mol):

- COC(=O)C/C=C/C(=O)CC#N: 0.0
- COC(=O)C/C=C\C(=O)CC#N: 0.7

C8H10F2 (±0.5 kcal/mol):

- FC(F)CC#CC1CCC1: 17.0
- C=CCC(=C)/C=C/C(F)F: 0.0

C16H27ClO2S (±0.3 kcal/mol):

- CS(=O)(=O)[C@]12CCCCCC[C@H]1C[C@@H]1CC[C@@H](Cl)[C@H]1C2: 1.1
- CS(=O)(=O)[C@]12CCCCCC[C@H]1C[C@H]1CC[C@H](Cl)[C@H]1C2: 2.2
- CS(=O)(=O)[C@]12CCCCCC[C@@H]1C[C@H]1CC[C@H](Cl)[C@@H]1C2: 5.0
- CS(=O)(=O)[C@]12CCCCCC[C@@H]1C[C@H]1CC[C@H](Cl)[C@H]1C2: 0.0

C11H12O2 (±0.6 kcal/mol):

- C=CCCC(=O)Oc1ccccc1: 0.0
- C=CCO/C=C\Oc1ccccc1: 41.1
- Cc1ccc(C(=O)/C=C\CO)cc1: 4.8

C9H14O (±0.2 kcal/mol):

- C#CC[C@H]1O[C@@H]1C(C)(C)C: 0.0
- C#CC[C@H]1O[C@H]1C(C)(C)C: 3.8